Molecules relaxed and distorted, calculated positions (Å). Atoms in the order of the SMILES, hydrogens last

C=CCCOC(=O)COC(F)(F)F

Relaxed:
22
positions
C 1.493 0.318 1.867
C 0.252 0.788 1.977
C -0.189 2.106 1.422
C -1.232 1.957 0.326
O -0.674 1.218 -0.776
C -0.940 -0.096 -0.808
O -1.674 -0.686 -0.069
C -0.174 -0.707 -1.963
O -0.377 -2.107 -2.044
C 0.556 -2.851 -1.433
F 0.175 -4.111 -1.475
F 1.749 -2.754 -2.039
F 0.752 -2.499 -0.162
H 1.766 -0.649 2.265
H 2.269 0.893 1.376
H -0.506 0.183 2.461
H -0.633 2.722 2.209
H 0.672 2.647 1.027
H -1.506 2.924 -0.086
H -2.120 1.441 0.684
H -0.542 -0.281 -2.893
H 0.882 -0.457 -1.869

0.245 eV higher:
22
positions
C 1.527 0.326 1.870
C 0.259 0.792 1.967
C -0.180 2.131 1.413
C -1.244 1.931 0.312
O -0.661 1.193 -0.771
C -0.929 -0.119 -0.787
O -1.668 -0.688 -0.095
C -0.158 -0.727 -1.940
O -0.387 -2.123 -2.044
C 0.566 -2.838 -1.454
F 0.174 -4.117 -1.451
F 1.715 -2.783 -2.063
F 0.781 -2.499 -0.143
H 1.759 -0.662 2.288
H 2.303 0.853 1.368
H -0.511 0.168 2.462
H -0.639 2.718 2.206
H 0.661 2.649 1.023
H -1.526 2.896 -0.054
H -2.139 1.455 0.662
H -0.528 -0.306 -2.875
H 0.912 -0.491 -1.858

C[Si](C)(C)CCN=O

Relaxed:
21
positions
C 1.636 -1.463 0.944
Si 0.654 -0.051 0.222
C 1.454 0.535 -1.363
C 0.572 1.364 1.441
C -1.084 -0.666 -0.145
C -1.993 0.383 -0.738
N -3.393 -0.048 -1.051
O -3.626 -1.199 -0.784
H 1.185 -1.823 1.870
H 2.658 -1.156 1.170
H 1.686 -2.302 0.249
H 2.480 0.860 -1.181
H 1.486 -0.261 -2.108
H 0.916 1.379 -1.797
H 0.058 1.068 2.357
H 0.046 2.224 1.023
H 1.575 1.695 1.715
H -1.525 -1.053 0.778
H -1.021 -1.520 -0.825
H -1.630 0.780 -1.689
H -2.137 1.249 -0.085

0.282 eV higher:
21
positions
C 1.634 -1.462 0.926
Si 0.677 -0.037 0.220
C 1.480 0.553 -1.391
C 0.566 1.358 1.420
C -1.074 -0.661 -0.155
C -1.988 0.393 -0.792
N -3.377 -0.052 -1.054
O -3.632 -1.218 -0.753
H 1.202 -1.837 1.813
H 2.661 -1.130 1.181
H 1.666 -2.266 0.223
H 2.450 0.893 -1.182
H 1.489 -0.240 -2.133
H 0.912 1.397 -1.797
H 0.050 1.042 2.328
H 0.106 2.248 1.032
H 1.555 1.709 1.688
H -1.470 -1.045 0.777
H -0.999 -1.504 -0.804
H -1.619 0.774 -1.693
H -2.132 1.268 -0.063